**Tautomeric equilibria, computed (isolated molecules, 298.15 K, ±0.04 eV)**

{"tautomer_a": "CS(=O)(=O)C1(NC(=O)c2ccc(NN)cn2)CCCSC1", "tautomer_b": "CS(=O)(=O)C1(N=C(O)c2ccc(NN)cn2)CCCSC1", "delta_h_a_to_b_ev": 0.624, "delta_g_a_to_b_ev": 0.633, "b_at_equilibrium": "<1"}
{"tautomer_a": "CS(=O)(=O)C1(NC(=O)c2ccc(NN)cn2)CCCSC1", "tautomer_b": "CS(=O)(=O)C1(NC(=O)C2C=CC(N=N)=CN2)CCCSC1", "delta_h_a_to_b_ev": 1.370, "delta_g_a_to_b_ev": 1.376, "b_at_equilibrium": "<1"}
{"tautomer_a": "CS(=O)(=O)C1(NC(=O)c2ccc(NN)cn2)CCCSC1", "tautomer_b": "CS(=O)(=O)C1(NC(O)=C2C=CC(=NN)C=N2)CCCSC1", "delta_h_a_to_b_ev": 0.809, "delta_g_a_to_b_ev": 0.836, "b_at_equilibrium": "<1"}